**Effects of one substituent, computed (isolated molecules, 298.15 K, ±2 kJ/mol)**

Bond dissociation enthalpy

substituent: molecule | product | bond dissociation enthalpy (kJ/mol)
dimethylamino: C=CCC(O)(OC)N(C)C | C=CCC([O])(OC)N(C)C + [H] | 439
methyl: C=CCC(C)(O)OC | C=CCC(C)([O])OC + [H] | 449
2-thienyl: C=CCC(O)(OC)c1cccs1 | C=CCC([O])(OC)c1cccs1 + [H] | 455
4-nitrophenyl: C=CCC(O)(OC)c1ccc([N+](=O)[O-])cc1 | C=CCC([O])(OC)c1ccc([N+](=O)[O-])cc1 + [H] | 455
2-furyl: C=CCC(O)(OC)c1ccco1 | C=CCC([O])(OC)c1ccco1 + [H] | 458

Proton affinity

substituent: molecule | product | proton affinity (kJ/mol)
cyano: N#Cc1cccc(S(=O)(=O)NCBr)c1 | N#Cc1cccc(S(=O)(=[OH+])NCBr)c1 | 774
fluoro: O=S(=O)(NCBr)c1cccc(F)c1 | O=S(=[OH+])(NCBr)c1cccc(F)c1 | 788
carboxy: O=C(O)c1cccc(S(=O)(=O)NCBr)c1 | O=C(O)c1cccc(S(=O)(=[OH+])NCBr)c1 | 789
bromo: O=S(=O)(NCBr)c1cccc(Br)c1 | O=S(=[OH+])(NCBr)c1cccc(Br)c1 | 793
phenyl: O=S(=O)(NCBr)c1cccc(-c2ccccc2)c1 | O=S(=[OH+])(NCBr)c1cccc(-c2ccccc2)c1 | 809

trifluoromethyl: CC(C)CNC(=O)NCC(F)(F)F | CC(C)CNC(=[OH+])NCC(F)(F)F | 893
bromo: CC(C)CNC(=O)NCBr | CC(C)CNC(=[OH+])NCBr | 896
ethyl: CCCNC(=O)NCC(C)C | CCCNC(=[OH+])NCC(C)C | 929
benzyl: CC(C)CNC(=O)NCCc1ccccc1 | CC(C)CNC(=[OH+])NCCc1ccccc1 | 946
hydroxymethyl: CC(C)CNC(=O)NCCO | CC(C)CNC(=[OH+])NCCO | 963